Tautomeric equilibria, computed (isolated molecules, 298.15 K, ±1.5 kJ/mol):

| tautomer A | tautomer B | ΔH (A to B) (kJ/mol) | ΔG (A to B) (kJ/mol) |
| --- | --- | --- | --- |
| O=C(NCO)OCBr | OCN=C(O)OCBr | 79.7 | 81.8 |